## Geometry (calculated, gas phase, Å, at the energy minimum)

### COC(=O)/C=C\CC1CC1, C8H12O2

22
COC(=O)/C=C\CC1CC1
C 3.082 -2.434 0.148
C 1.483 -0.830 -0.419
H -0.395 1.289 -2.386
C -1.915 1.293 0.062
H -0.338 2.675 -0.354
H -3.156 -0.506 0.480
H 1.088 -0.539 -2.528
H 3.777 -3.083 -0.371
C -2.407 1.335 1.480
H 3.612 -1.749 0.806
C 0.837 -0.143 -1.555
H 0.138 1.293 0.640
O 1.261 -0.675 0.759
H -3.404 1.703 1.663
H -2.613 1.622 -0.697
C -2.257 0.015 0.771
H 2.378 -3.016 0.737
C -0.460 1.598 -0.215
H -1.683 1.573 2.246
H -1.429 -0.615 1.063
O 2.396 -1.709 -0.876
C 0.007 0.903 -1.455

Rotational constants (GHz): 2.884, 0.671, 0.592

### COC(=O)/C=C/C[C@H]1CO1, C7H10O3

20
COC(=O)/C=C/C[C@H]1CO1
H -0.654 -1.857 -1.586
H 1.511 4.119 0.818
H -2.861 -3.035 -1.562
C 1.619 3.775 -0.207
H -0.420 0.489 -0.676
H -0.854 -2.202 1.463
H -2.758 -3.202 0.265
H 0.444 -2.852 0.486
H 1.227 4.508 -0.902
C -2.439 -2.682 -0.630
C 1.188 1.557 0.367
C -1.148 -2.000 -0.631
O -2.365 -1.259 -0.503
C 0.529 -0.752 0.763
O 0.845 2.592 -0.419
H 2.670 3.580 -0.405
C -0.253 -2.013 0.570
C 0.343 0.380 0.081
H 1.303 -0.758 1.522
O 2.074 1.611 1.186

Rotational constants (GHz): 3.561, 0.546, 0.486

### COC(=O)/C=C\CCC(C)=O, C8H12O3

23
COC(=O)/C=C\CCC(C)=O
C 2.520 -0.274 -0.815
H -2.892 1.453 2.565
H 0.615 -2.095 -1.589
H 1.862 -1.739 0.560
C 0.244 -1.401 -0.836
H -3.880 0.066 2.086
H 4.052 -0.376 0.687
C -3.606 1.086 1.832
H 1.076 -0.196 0.755
H -4.483 1.722 1.798
C -1.939 0.384 0.358
O -3.042 1.139 0.519
O -1.465 -0.281 1.251
C 3.661 0.335 -0.041
O 2.488 -0.252 -2.027
H -0.443 -1.927 -0.178
H 4.447 0.645 -0.721
H -1.880 1.275 -1.623
H -0.161 -0.080 -2.551
C -1.424 0.506 -1.017
H 3.297 1.198 0.516
C -0.467 -0.279 -1.532
C 1.420 -0.909 0.003

Rotational constants (GHz): 2.484, 0.482, 0.453